Calculated proton affinities of C=C(C)c1nnon1 (gas phase, 298.15 K, from a machine-learned potential, ±0.02 eV)

ion formed	atom	proton affinity (eV)
C=C(C)c1nno[nH+]1	N	7.946
C=C(C)c1non[nH+]1	N	7.911
C=C(C)c1n[nH+]on1	N	7.507